Conformers (calculated, isolated molecules, atoms numbered as in the SMILES, hydrogens last, machine-learned potential, ±0.1 kcal/mol):

C[C@@H]1CCCCN1C(F)(F)F:

conformer	shape	ΔE (kcal/mol)
1	C6-N7-C8-F9 -179°; C1 on C2 axial; C8 on N7 equatorial	0.00
2	C6-N7-C8-F9 -162°; C1 on C2 equatorial; C8 on N7 equatorial	0.73
3	C6-N7-C8-F9 -83°; C1 on C2 equatorial; C8 on N7 axial	2.28
4	C6-N7-C8-F9 -171°	4.10

COc1ccc([C@@](O)(CCF)OC)cc1:

conformer	shape	ΔE (kcal/mol)
1	C1-O2-C3-C4 1°; C5-C6-C7-O8 163°; C6-C7-O8-H21 164°; C6-C7-C9-C10 173°; C7-C9-C10-F11 62°	0.00
2	C1-O2-C3-C4 0°; C5-C6-C7-O8 165°; C6-C7-O8-H21 153°; C6-C7-C9-C10 -69°; C7-C9-C10-F11 -77°	1.81
3	C1-O2-C3-C4 -180°; C5-C6-C7-O8 -46°; C6-C7-O8-H21 -50°; C6-C7-C9-C10 63°; C7-C9-C10-F11 179°	2.45
4	C1-O2-C3-C4 179°; C5-C6-C7-O8 135°; C6-C7-O8-H21 -50°; C6-C7-C9-C10 63°; C7-C9-C10-F11 -179°	2.56
5	C1-O2-C3-C4 -180°; C5-C6-C7-O8 -22°; C6-C7-O8-H21 -44°; C6-C7-C9-C10 -60°; C7-C9-C10-F11 179°	3.63

CC(=O)Nc1cnc(F)cc1C[C@@H](C)c1nc(Br)ns1:

conformer	shape	ΔE (kcal/mol)
1	C1-C2-N4-C5 176°; C2-N4-C5-C6 -36°; C10-C11-C12-C13 -73°; C11-C12-C13-C14 179°; C12-C13-C15-N16 -46°; hydrogen bond N4-H···N16 2.07 Å	0.00
2	C1-C2-N4-C5 -176°; C2-N4-C5-C6 2°; C10-C11-C12-C13 -105°; C11-C12-C13-C14 92°; C12-C13-C15-N16 56°	1.29
3	C1-C2-N4-C5 -178°; C2-N4-C5-C6 116°; C10-C11-C12-C13 90°; C11-C12-C13-C14 -60°; C12-C13-C15-N16 80°	1.49
4	C1-C2-N4-C5 177°; C2-N4-C5-C6 23°; C10-C11-C12-C13 95°; C11-C12-C13-C14 8°; C12-C13-C15-N16 -53°; hydrogen bond N4-H···N16 2.19 Å	3.42
5	C1-C2-N4-C5 175°; C2-N4-C5-C6 -4°; C10-C11-C12-C13 -86°; C11-C12-C13-C14 173°; C12-C13-C15-N16 84°	3.99

NCO[C@@H]1Sc2cnnc(O)c2S1:

conformer	shape	ΔE (kcal/mol)
1	H14-N1-C2-O3 -61°; N1-C2-O3-C4 179°; C2-O3-C4-S5 62°; N9-C10-O11-H20 0°	0.00
2	H14-N1-C2-O3 -59°; N1-C2-O3-C4 -179°; C2-O3-C4-S5 -164°; N9-C10-O11-H20 0°	2.12
3	H14-N1-C2-O3 -150°; N1-C2-O3-C4 61°; C2-O3-C4-S5 -167°; N9-C10-O11-H20 0°	2.60
4	H14-N1-C2-O3 -86°; N1-C2-O3-C4 -61°; C2-O3-C4-S5 -73°; N9-C10-O11-H20 0°	2.69
5	H14-N1-C2-O3 -101°; N1-C2-O3-C4 176°; C2-O3-C4-S5 -166°; N9-C10-O11-H20 0°	6.10

CN1CCN(C(=O)O)CC1:

conformer	shape	ΔE (kcal/mol)
1	C4-N5-C6-O7 174°; N5-C6-O8-H18 -179°	0.00
2	C4-N5-C6-O7 -6°; N5-C6-O8-H18 179°	6.82

O=C(N[C@@H]1CCCCCN1)[C@@H]1CCCS1:

conformer	shape	ΔE (kcal/mol)
1	O1-C2-N3-C4 -3°; C2-N3-C4-C5 -88°; O1-C2-C11-C12 -61°	0.00
2	O1-C2-N3-C4 4°; C2-N3-C4-C5 -76°; O1-C2-C11-C12 -58°	0.71
3	O1-C2-N3-C4 6°; C2-N3-C4-C5 -74°; O1-C2-C11-C12 -74°	1.57
4	O1-C2-N3-C4 7°; C2-N3-C4-C5 -75°; O1-C2-C11-C12 -58°	1.58
5	O1-C2-N3-C4 13°; C2-N3-C4-C5 -75°; O1-C2-C11-C12 26°	2.86